# Conformers, calculated (isolated molecules, atoms numbered as in the SMILES, hydrogens last, from a machine-learned potential, ±0.004 eV)

## C#CN1C[C@H](F)CC1=O

| conformer | shape | energy above the lowest (eV) |
| --- | --- | --- |
| 1 | differs in other angles | 0.000 |
| 2 | differs in other angles | 0.048 |

15
C#CN1C[C@H](F)CC1=O conformer 1, 0.000 eV
C -0.244 1.891 -2.648
C -0.100 1.183 -1.685
N 0.029 0.394 -0.603
C -1.110 -0.031 0.202
C -0.450 -0.618 1.442
F -0.285 0.396 2.376
C 0.916 -1.074 0.972
C 1.233 -0.186 -0.216
O 2.294 -0.016 -0.755
H -0.353 2.515 -3.498
H -1.702 -0.780 -0.327
H -1.742 0.814 0.461
H -1.049 -1.395 1.910
H 1.673 -0.985 1.745
H 0.889 -2.108 0.624

15
C#CN1C[C@H](F)CC1=O conformer 2, 0.048 eV
C 2.025 2.567 0.188
C 1.255 1.642 0.170
N 0.414 0.591 0.128
C 0.484 -0.432 -0.910
C -0.424 -1.525 -0.349
F -1.032 -2.213 -1.381
C -1.426 -0.787 0.517
C -0.689 0.460 0.966
O -0.978 1.213 1.857
H 2.699 3.385 0.221
H 0.080 -0.067 -1.856
H 1.510 -0.757 -1.058
H 0.149 -2.249 0.228
H -1.791 -1.349 1.371
H -2.277 -0.480 -0.091

## C#CN1C[C@H](O)CC1=O

| conformer | shape | energy above the lowest (eV) |
| --- | --- | --- |
| 1 | C4-C5-O6-H14 -171° | 0.000 |
| 2 | C4-C5-O6-H14 64° | 0.008 |
| 3 | C4-C5-O6-H14 171° | 0.018 |
| 4 | C4-C5-O6-H14 -65° | 0.043 |

16
C#CN1C[C@H](O)CC1=O conformer 1, 0.000 eV
C 1.176 -1.732 2.693
C 0.831 -1.081 1.741
N 0.418 -0.347 0.693
C -0.943 0.167 0.579
C -1.021 0.623 -0.875
O -1.495 -0.490 -1.614
C 0.423 0.962 -1.227
C 1.259 0.071 -0.329
O 2.424 -0.209 -0.437
H 1.491 -2.318 3.518
H -1.669 -0.618 0.775
H -1.100 0.994 1.273
H -1.694 1.474 -0.986
H -1.425 -0.290 -2.550
H 0.668 0.794 -2.272
H 0.658 1.999 -0.982

16
C#CN1C[C@H](O)CC1=O conformer 2, 0.008 eV
C 0.906 -0.146 -3.244
C 0.561 -0.194 -2.092
N 0.165 -0.214 -0.807
C -0.476 0.923 -0.162
C -0.428 0.550 1.324
O 0.794 0.944 1.923
C -0.430 -0.968 1.313
C 0.208 -1.351 -0.007
O 0.647 -2.420 -0.340
H 1.216 -0.122 -4.258
H 0.076 1.839 -0.368
H -1.503 1.040 -0.515
H -1.278 0.971 1.863
H 0.860 1.900 1.893
H 0.126 -1.384 2.148
H -1.443 -1.370 1.328

16
C#CN1C[C@H](O)CC1=O conformer 3, 0.018 eV
C -0.341 -3.436 0.402
C -0.278 -2.236 0.327
N -0.197 -0.898 0.215
C 0.584 -0.239 -0.826
C 0.113 1.210 -0.729
O 1.166 2.041 -1.168
C -0.273 1.370 0.738
C -0.697 -0.020 1.172
O -1.326 -0.338 2.146
H -0.401 -4.492 0.483
H 1.654 -0.294 -0.614
H 0.386 -0.688 -1.795
H -0.770 1.341 -1.359
H 0.839 2.939 -1.242
H 0.607 1.651 1.320
H -1.065 2.088 0.929

16
C#CN1C[C@H](O)CC1=O conformer 4, 0.043 eV
C -1.173 2.117 2.436
C -0.716 1.324 1.654
N -0.205 0.463 0.754
C -0.119 0.769 -0.670
C 0.793 -0.347 -1.193
O 0.631 -0.606 -2.566
C 0.499 -1.514 -0.257
C 0.106 -0.861 1.053
O 0.045 -1.358 2.146
H -1.576 2.805 3.135
H -1.105 0.712 -1.140
H 0.289 1.764 -0.827
H 1.831 -0.039 -1.078
H -0.256 -0.944 -2.712
H 1.324 -2.206 -0.120
H -0.367 -2.079 -0.616

## C#CN1C[C@H](OC(C)=O)CC1=O

| conformer | shape | energy above the lowest (eV) |
| --- | --- | --- |
| 1 | C4-C5-O6-C7 77°; C5-O6-C7-C8 180° | 0.000 |
| 2 | C4-C5-O6-C7 167°; C5-O6-C7-C8 179° | 0.015 |
| 3 | C4-C5-O6-C7 70°; C5-O6-C7-C8 179° | 0.037 |
| 4 | C4-C5-O6-C7 168°; C5-O6-C7-C8 -180° | 0.050 |
| 5 | C4-C5-O6-C7 -64°; C5-O6-C7-C8 -178° | 0.162 |

## C=C[C@H]1CC(=O)N(C(=O)O)C1

| conformer | shape | energy above the lowest (eV) |
| --- | --- | --- |
| 1 | C1-C2-C3-C4 121°; C5-N7-C8-O9 175°; N7-C8-O10-H18 2°; hydrogen bond O10-H···O6 1.70 Å | 0.000 |
| 2 | C1-C2-C3-C4 -6°; C5-N7-C8-O9 -178°; N7-C8-O10-H18 -1°; hydrogen bond O10-H···O6 1.71 Å | 0.029 |
| 3 | C1-C2-C3-C4 122°; C5-N7-C8-O9 -176°; N7-C8-O10-H18 -2°; hydrogen bond O10-H···O6 1.70 Å | 0.029 |
| 4 | C1-C2-C3-C4 -126°; C5-N7-C8-O9 175°; N7-C8-O10-H18 2°; hydrogen bond O10-H···O6 1.71 Å | 0.040 |
| 5 | C1-C2-C3-C4 6°; C5-N7-C8-O9 172°; N7-C8-O10-H18 180° | 0.309 |

## C=C[C@H]1CC(=O)N(C(C)=O)C1

| conformer | shape | energy above the lowest (eV) |
| --- | --- | --- |
| 1 | C1-C2-C3-C4 122°; C5-N7-C8-C9 -7° | 0.000 |
| 2 | C1-C2-C3-C4 -6°; C5-N7-C8-C9 4° | 0.027 |
| 3 | C1-C2-C3-C4 6°; C5-N7-C8-C9 -7° | 0.028 |
| 4 | C1-C2-C3-C4 -125°; C5-N7-C8-C9 -8° | 0.039 |
| 5 | C1-C2-C3-C4 124°; C5-N7-C8-C9 171° | 0.345 |

## C=C[C@H]1CC(=O)N(C)C1

| conformer | shape | energy above the lowest (eV) |
| --- | --- | --- |
| 1 | C1-C2-C3-C4 124° | 0.000 |
| 2 | C1-C2-C3-C4 124° | 0.025 |
| 3 | C1-C2-C3-C4 7° | 0.034 |
| 4 | C1-C2-C3-C4 -126° | 0.045 |
| 5 | C1-C2-C3-C4 -103° | 0.061 |